## Geometry and vibrations of CO[C@@H]1C[C@H](/N=C\c2cccc3nccnc23)S1, C13H13N3OS (calculated, gas phase, Å, at the energy minimum)

Frequencies (harmonic, cm-1): 20, 31, 49, 72, 105, 130, 134, 187, 196, 223, 253, 272, 333, 396, 413, 421, 448, 470, 486, 503, 537, 562, 566, 582, 653, 666, 685, 737, 786, 807, 833, 861, 886, 897, 902, 930, 940, 960, 992, 1004, 1028, 1040, 1060, 1076, 1085, 1098, 1141, 1164, 1174, 1184, 1213, 1225, 1237, 1246, 1276, 1287, 1293, 1322, 1372, 1390, 1392, 1397, 1425, 1440, 1477, 1486, 1501, 1507, 1511, 1526, 1608, 1621, 1646, 1670, 3002, 3033, 3048, 3064, 3073, 3144, 3146, 3155, 3166, 3182, 3185, 3198, 3213
Zero-point energy: 6.612 eV
Entropy at 298.15 K (vibrations below 60 cm^-1 counted as 60): 525.8 J/(mol K)
Rotational constants (GHz): 1.156, 0.168, 0.153

31
C13H13N3OS
C 3.072 0.373 2.153
H 0.993 -1.503 0.253
C 2.783 3.853 0.033
H 2.726 4.783 -0.519
C 3.596 3.764 1.190
O -4.033 -2.287 -1.480
H -4.954 -3.978 -2.092
C 1.415 0.553 -0.132
N -0.573 0.235 -1.601
C 2.991 1.593 1.444
C -2.841 -0.318 -0.742
H 1.075 1.224 -2.174
H -3.347 0.378 -0.076
H -3.054 -0.064 -1.778
H -4.660 -3.900 -0.338
H -0.991 -0.135 0.442
C 1.530 -0.622 0.577
N 2.075 2.844 -0.412
H -3.312 -4.225 -1.457
C -3.167 -1.788 -0.525
H -3.507 -2.050 0.480
S -1.372 -2.255 -0.701
C -1.321 -0.417 -0.559
H 3.706 0.333 3.028
C 2.358 -0.712 1.719
C 0.603 0.675 -1.366
C -4.248 -3.675 -1.326
H 4.155 4.628 1.526
H 2.421 -1.652 2.248
N 3.708 2.662 1.890
C 2.171 1.684 0.295